Calculated conformers (gas phase, atoms numbered as in the SMILES, hydrogens last, from a machine-learned potential, ±0.4 kJ/mol)

FCc1cccc(/C=C\C(F)F)c1

conformer: shape | relative energy (kJ/mol)
- 1: F1-C2-C3-C4 10°; C6-C7-C8-C9 -142°; C8-C9-C10-F11 -99° | 0.0
- 2: F1-C2-C3-C4 178°; C6-C7-C8-C9 -38°; C8-C9-C10-F11 -143° | 0.1
- 3: F1-C2-C3-C4 -21°; C6-C7-C8-C9 -38°; C8-C9-C10-F11 -143° | 0.7
- 4: F1-C2-C3-C4 -126°; C6-C7-C8-C9 39°; C8-C9-C10-F11 -100° | 0.8

CO/C(CC(F)(F)F)=N/CC1CCC1

- 1: C1-O2-C3-C4 -178°; O2-C3-C4-C5 91°; C3-C4-C5-F6 -60°; C3-N9-C10-C11 -118°; N9-C10-C11-C12 176° | 0.0
- 2: C1-O2-C3-C4 178°; O2-C3-C4-C5 -91°; C3-C4-C5-F6 177°; C3-N9-C10-C11 -128°; N9-C10-C11-C12 53° | 0.2
- 3: C1-O2-C3-C4 178°; O2-C3-C4-C5 -90°; C3-C4-C5-F6 179°; C3-N9-C10-C11 113°; N9-C10-C11-C12 -57° | 0.7
- 4: C1-O2-C3-C4 -179°; O2-C3-C4-C5 84°; C3-C4-C5-F6 57°; C3-N9-C10-C11 174°; N9-C10-C11-C12 -69° | 2.5
- 5: C1-O2-C3-C4 178°; O2-C3-C4-C5 -83°; C3-C4-C5-F6 62°; C3-N9-C10-C11 -173°; N9-C10-C11-C12 -67° | 2.9

CO/C(CC(F)(F)F)=N\CC1CCC1

- 1: C1-O2-C3-C4 -14°; O2-C3-C4-C5 -87°; C3-C4-C5-F6 177°; C3-N9-C10-C11 176°; N9-C10-C11-C12 53° | 0.0
- 2: C1-O2-C3-C4 -24°; O2-C3-C4-C5 -81°; C3-C4-C5-F6 -179°; C3-N9-C10-C11 85°; N9-C10-C11-C12 167° | 1.1
- 3: C1-O2-C3-C4 -28°; O2-C3-C4-C5 -79°; C3-C4-C5-F6 -60°; C3-N9-C10-C11 -107°; N9-C10-C11-C12 175° | 1.5
- 4: C1-O2-C3-C4 -23°; O2-C3-C4-C5 -82°; C3-C4-C5-F6 60°; C3-N9-C10-C11 -164°; N9-C10-C11-C12 71° | 1.6

C=C(C)C(=O)C(=O)N(C)C

- 1: C1-C2-C4-O5 -176°; C2-C4-C6-O7 64°; C4-C6-N8-C9 1° | 0.0
- 2: C1-C2-C4-O5 -3°; C2-C4-C6-O7 -60°; C4-C6-N8-C9 -1° | 7.2

COC(CO)(OC)N(C)C

- 1: C1-O2-C3-C4 -175°; O2-C3-C4-O5 179°; C3-C4-O5-H16 39°; O2-C3-O6-C7 -66°; O2-C3-N8-C9 -95°; hydrogen bond O5-H···N8 2.25 Å | 0.0
- 2: C1-O2-C3-C4 54°; O2-C3-C4-O5 -84°; C3-C4-O5-H16 -20°; O2-C3-O6-C7 -62°; O2-C3-N8-C9 -173°; hydrogen bond O5-H···N8 2.07 Å | 3.4
- 3: C1-O2-C3-C4 62°; O2-C3-C4-O5 153°; C3-C4-O5-H16 -24°; O2-C3-O6-C7 -47°; O2-C3-N8-C9 172°; hydrogen bond O5-H···O6 2.07 Å | 6.0
- 4: C1-O2-C3-C4 -175°; O2-C3-C4-O5 40°; C3-C4-O5-H16 -44°; O2-C3-O6-C7 -64°; O2-C3-N8-C9 -99°; hydrogen bond O5-H···O2 2.11 Å | 8.4

ON1CCO[C@H](c2ccccc2)C1

- 1: H14-O1-N2-C3 -122°; O5-C6-C7-C8 -36°; O1 on N2 equatorial; C7 on C6 equatorial | 0.0
- 2: H14-O1-N2-C3 61°; O5-C6-C7-C8 151°; O1 on N2 equatorial; C7 on C6 equatorial | 8.5
- 3: H14-O1-N2-C3 127°; O5-C6-C7-C8 156° | 30.5